**Reaction energies (calculated, isolated molecules, 298.15 K, ±0.8 kcal/mol)**

| reaction | reaction enthalpy (kcal/mol) |
| --- | --- |
| CC(C)(C)c1ccnc(C2CC2)n1 + ClCl → CC(C)(C)c1nc(C2CC2)ncc1Cl + Cl | -24.6 |
| CC(C)(C)c1ccnc(C2CC2)n1 + [H][H] → CCCc1nccc(C(C)(C)C)n1 | -33.9 |
| CC(C)(C)c1ccnc(C2CC2)n1 + ClCl → CC(C)(C)c1cc(Cl)nc(C2CC2)n1 + Cl | -31.6 |
| CC(C)(C)c1ccnc(C2CC2)n1 + ClCl → CC(C)(C)c1ccnc(C2(Cl)CC2)n1 + Cl | -23.7 |
| CC(C)(C)c1ccnc(S)n1 + O[N+](=O)[O-] → CC(C)(C)c1nc(S)ncc1[N+](=O)[O-] + O | -20.5 |
| CC(C)(C)c1ccnc(S)n1 + O[N+](=O)[O-] → CC(C)(C)c1cc([N+](=O)[O-])nc(S)n1 + O | -27.1 |
| CC(C)(C)c1ccnc(S)n1 + ClCl → CC(C)(C)c1cc(Cl)nc(S)n1 + Cl | -31.0 |
| CC(C)(C)c1ccnc([N+](=O)[O-])n1 + ClCl → CC(C)(C)c1cc(Cl)nc([N+](=O)[O-])n1 + Cl | -29.7 |
| CC(C)(C)c1ccnc([N+](=O)[O-])n1 + O[N+](=O)[O-] → CC(C)(C)c1cc([N+](=O)[O-])nc([N+](=O)[O-])n1 + O | -24.3 |
| CC(C)(C)c1ccnc([N+](=O)[O-])n1 + 3 [H][H] → CC(C)(C)c1ccnc(N)n1 + 2 O | -125.3 |
| CC(C)(C)c1ccnc([N+](=O)[O-])n1 + C → CC + CC(C)c1ccnc([N+](=O)[O-])n1 | 4.6 |
| CC(C)(C)c1nccc(-c2ccccc2)n1 + ClCl → CC(C)(C)c1nccc(-c2ccccc2Cl)n1 + Cl | -26.7 |
| CC(C)(C)c1nccc(-c2ccccc2)n1 + O[N+](=O)[O-] → CC(C)(C)c1nccc(-c2ccc([N+](=O)[O-])cc2)n1 + O | -29.9 |
| CC(C)(C)c1nccc(-c2ccccc2)n1 + ClCl → CC(C)(CCl)c1nccc(-c2ccccc2)n1 + Cl | -29.3 |
| CC(C)(C)c1nccc(-c2ccccc2)n1 + C → CC(C)C + Cc1nccc(-c2ccccc2)n1 | 4.3 |
| CC(C)(C)c1nccc(Br)n1 + ClCl → CC(C)(CCl)c1nccc(Br)n1 + Cl | -29.3 |
| CC(C)(C)c1nccc(Br)n1 + O[N+](=O)[O-] → CC(C)(C)c1ncc([N+](=O)[O-])c(Br)n1 + O | -20.7 |
| CC(C)(C)c1nccc(Br)n1 + Cl → CC(C)(C)c1nccc(Cl)n1 + Br | 0.5 |
| CC(C)(C)c1nccc(Br)n1 + ClCl → CC(C)(C)c1ncc(Cl)c(Br)n1 + Cl | -26.0 |
| CC(C)(C)c1nccc(CO)n1 + ClCl → CC(C)(C)c1nccc(C(O)Cl)n1 + Cl | -32.8 |
| CC(C)(C)c1nccc(CO)n1 + ClCl → CC(C)(C)c1ncc(Cl)c(CO)n1 + Cl | -28.1 |
| CC(C)(C)c1nccc(CO)n1 + ClCl → CC(C)(C)c1nc(Cl)cc(CO)n1 + Cl | -31.0 |
| CC(C)(C)c1nccc(CO)n1 + ClCl → CC(C)(CCl)c1nccc(CO)n1 + Cl | -29.0 |